Computed bonds broken and formed (gas phase, 298.15 K, bond dissociation enthalpies in kcal/mol, machine-learned potential, ±0.6 kcal/mol):

CN(C)CCc1cccc(S(C)(=O)=O)c1 + hydrogen fluoride (F) -> CS(=O)(=O)c1cccc(CCF)c1 + dimethylamine (CNC): ΔH 9.5 kcal/mol
  broken: C-N in CN(C)CCc1cccc(S(C)(=O)=O)c1 80.2, F-H in hydrogen fluoride (F) 136.3
  formed: C-F in CS(=O)(=O)c1cccc(CCF)c1 113.2, N-H in dimethylamine (CNC) 93.8

CN(C)c1cccc(CCC(C)(C)C)c1 + ammonia (N) -> CN(C)N + CC(C)(C)CCc1ccccc1: ΔH 26.5 kcal/mol
  broken: N-C in CN(C)c1cccc(CCC(C)(C)C)c1 94.1, N-H in ammonia (N) 107.2
  formed: N-N in CN(C)N 62.4, C-H in CC(C)(C)CCc1ccccc1 112.4